**Bonds broken and formed (computed, isolated molecules, 298.15 K, bond dissociation enthalpies in kJ/mol, ±2 kJ/mol)**

Nc1ccc(CO)nc1 + water, O → hydroxylamine, NO + 2-hydroxymethylpyridine, OCc1ccccn1: ΔH 191.1 kJ/mol
  broken: N-C in Nc1ccc(CO)nc1 437.8, O-H in water, O 496.4
  formed: N-O in hydroxylamine, NO 265.9, C-H in 2-hydroxymethylpyridine, OCc1ccccn1 477.2

C#CCC(=O)CC1CO1 + hydrogen peroxide, OO → carboxymethyloxirane, O=C(O)CC1CO1 + hydroxymethylacetylene, C#CCO: ΔH -284.8 kJ/mol
  broken: C-C in C#CCC(=O)CC1CO1 301.4, O-O in hydrogen peroxide, OO 209.5
  formed: C-O in carboxymethyloxirane, O=C(O)CC1CO1 458.6, C-O in hydroxymethylacetylene, C#CCO 337.1

C#CCCOC(=O)C=C + hydrogen fluoride, F → C=CC(=O)F + (2-hydroxyethyl)acetylene, C#CCCO: ΔH 37.3 kJ/mol
  broken: C-O in C#CCCOC(=O)C=C 415.7, F-H in hydrogen fluoride, F 570.3
  formed: C-F in C=CC(=O)F 505.4, O-H in (2-hydroxyethyl)acetylene, C#CCCO 443.3